# Calculated tautomers (isolated molecules, 298.15 K, ±3 kJ/mol)

tautomer A                     tautomer B                        ΔH (A to B) (kJ/mol)  ΔG (A to B) (kJ/mol)  B at equilibrium (%)
CCCCC(C)C(=O)OC                CCCCC(C)=C(O)OC                   117                   117                   <1
CC(=O)Nc1ccc2nc(F)[nH]c2c1     CC(O)=Nc1ccc2nc(F)[nH]c2c1        45                    48                    <1
CC(=O)Nc1ccc2nc(F)[nH]c2c1     C=C(O)Nc1ccc2nc(F)[nH]c2c1        105                   107                   <1
CC(=O)Nc1ccc2nc(F)[nH]c2c1     CC(=O)Nc1ccc2[nH]c(F)nc2c1        5                     5                     11
CC(=O)Nc1ccc2nc(F)[nH]c2c1     CC(O)=Nc1ccc2[nH]c(F)nc2c1        46                    47                    <1
CS(=O)(=O)c1cnc(Cc2ccccc2)cn1  CS(=O)(=O)C1=CNC(=Cc2ccccc2)C=N1  51                    51                    <1
CC#CC(=O)Cc1ccc(N)cc1          CC#CC(O)=Cc1ccc(N)cc1             21                    22                    <1